## Effects of one substituent (computed, gas phase, 298.15 K, ±1.8 kJ/mol)

### Bond dissociation enthalpy

substituent: molecule | product | bond dissociation enthalpy (kJ/mol)
H: C#CCCN | C#CC[CH]N + [H] | 387
2-hydroxyethyl: C#CCC(N)CCO | C#CC[C](N)CCO + [H] | 384
4-(trifluoromethyl)phenyl: C#CCC(N)c1ccc(C(F)(F)F)cc1 | C#CC[C](N)c1ccc(C(F)(F)F)cc1 + [H] | 340
methoxy: C#CCC(N)OC | C#CC[C](N)OC + [H] | 395
fluoro: C#CCC(N)F | C#CC[C](N)F + [H] | 411
methoxymethyl: C#CCC(N)COC | C#CC[C](N)COC + [H] | 385
carboxymethyl: C#CCC(N)CC(=O)O | C#CC[C](N)CC(=O)O + [H] | 387
silyl: C#CCC(N)[SiH3] | C#CC[C](N)[SiH3] + [H] | 359
mercapto: C#CCC(N)S | C#CC[C](N)S + [H] | 376
hydroxymethyl: C#CCC(N)CO | C#CC[C](N)CO + [H] | 390
propargyl: C#CCC(N)CC#C | C#CC[C](N)CC#C + [H] | 389
formyl: C#CCC(N)C=O | C#CC[C](N)C=O + [H] | 309
benzyl: C#CCC(N)Cc1ccccc1 | C#CC[C](N)Cc1ccccc1 + [H] | 384
cyano: C#CCC(N)C#N | C#CC[C](N)C#N + [H] | 348
methoxycarbonyl: C#CCC(N)C(=O)OC | C#CC[C](N)C(=O)OC + [H] | 334

### Deprotonation enthalpy

substituent: molecule | product | deprotonation enthalpy (kJ/mol)
methylthio: C=Cc1ccc(SC)[nH]1 | C=Cc1ccc(SC)[n-]1 | 1451
ethynyl: C#Cc1ccc(C=C)[nH]1 | C#Cc1ccc(C=C)[n-]1 | 1446
amino: C=Cc1ccc(N)[nH]1 | C=Cc1ccc(N)[n-]1 | 1470
aminomethyl: C=Cc1ccc(CN)[nH]1 | C=Cc1ccc(CN)[n-]1 | 1467
nitro: C=Cc1ccc([N+](=O)[O-])[nH]1 | C=Cc1ccc([N+](=O)[O-])[n-]1 | 1392
methyl: C=Cc1ccc(C)[nH]1 | C=Cc1ccc(C)[n-]1 | 1480
vinyl: C=Cc1ccc(C=C)[nH]1 | C=Cc1ccc(C=C)[n-]1 | 1459
chloro: C=Cc1ccc(Cl)[nH]1 | C=Cc1ccc(Cl)[n-]1 | 1432
carbamoyl: C=Cc1ccc(C(N)=O)[nH]1 | C=Cc1ccc(C(N)=O)[n-]1 | 1426
methoxy: C=Cc1ccc(OC)[nH]1 | C=Cc1ccc(OC)[n-]1 | 1458
bromo: C=Cc1ccc(Br)[nH]1 | C=Cc1ccc(Br)[n-]1 | 1429
acetoxy: C=Cc1ccc(OC(C)=O)[nH]1 | C=Cc1ccc(OC(C)=O)[n-]1 | 1430
H: C=Cc1ccc[nH]1 | C=Cc1ccc[n-]1 | 1479
isopropyl: C=Cc1ccc(C(C)C)[nH]1 | C=Cc1ccc(C(C)C)[n-]1 | 1471
acetamido: C=Cc1ccc(NC(C)=O)[nH]1 | C=Cc1ccc(NC(C)=O)[n-]1 | 1443
acetyl: C=Cc1ccc(C(C)=O)[nH]1 | C=Cc1ccc(C(C)=O)[n-]1 | 1434
hydroxymethyl: C=Cc1ccc(CO)[nH]1 | C=Cc1ccc(CO)[n-]1 | 1447
methoxycarbonyl: C=Cc1ccc(C(=O)OC)[nH]1 | C=Cc1ccc(C(=O)OC)[n-]1 | 1444
carboxy: C=Cc1ccc(C(=O)O)[nH]1 | C=Cc1ccc(C(=O)O)[n-]1 | 1404
mercapto: C=Cc1ccc(S)[nH]1 | C=Cc1ccc(S)[n-]1 | 1449
methylsulfonyl: C=Cc1ccc(S(C)(=O)=O)[nH]1 | C=Cc1ccc(S(C)(=O)=O)[n-]1 | 1400
fluoro: C=Cc1ccc(F)[nH]1 | C=Cc1ccc(F)[n-]1 | 1433
dimethylamino: C=Cc1ccc(N(C)C)[nH]1 | C=Cc1ccc(N(C)C)[n-]1 | 1465
ethyl: C=Cc1ccc(CC)[nH]1 | C=Cc1ccc(CC)[n-]1 | 1475
trifluoromethyl: C=Cc1ccc(C(F)(F)F)[nH]1 | C=Cc1ccc(C(F)(F)F)[n-]1 | 1416
cyano: C=Cc1ccc(C#N)[nH]1 | C=Cc1ccc(C#N)[n-]1 | 1401
phenyl: C=Cc1ccc(-c2ccccc2)[nH]1 | C=Cc1ccc(-c2ccccc2)[n-]1 | 1441
cyclopropyl: C=Cc1ccc(C2CC2)[nH]1 | C=Cc1ccc(C2CC2)[n-]1 | 1468
benzyl: C=Cc1ccc(Cc2ccccc2)[nH]1 | C=Cc1ccc(Cc2ccccc2)[n-]1 | 1463
tert-butyl: C=Cc1ccc(C(C)(C)C)[nH]1 | C=Cc1ccc(C(C)(C)C)[n-]1 | 1468
formyl: C=Cc1ccc(C=O)[nH]1 | C=Cc1ccc(C=O)[n-]1 | 1425
hydroxy: C=Cc1ccc(O)[nH]1 | C=Cc1ccc(O)[n-]1 | 1448

### Loss of hydrogen bromide

substituent: molecule | product | reaction enthalpy (kJ/mol)
H: COCCCBr | C=CCOC + Br | 79
4-nitrophenyl: COCCC(Br)c1ccc([N+](=O)[O-])cc1 | COCC=Cc1ccc([N+](=O)[O-])cc1 + Br | 65
phenoxy: COCCC(Br)Oc1ccccc1 | COCC=COc1ccccc1 + Br | 82
dimethylamino: COCCC(Br)N(C)C | COCC=CN(C)C + Br | 86
chloro: COCCC(Cl)Br | COCC=CCl + Br | 69
mercapto: COCCC(S)Br | COCC=CS + Br | 68